**Calculated reaction thermochemistry (isolated molecules, 298.15 K, machine-learned potential, ±3 kJ/mol)**

reaction: type | ΔH (kJ/mol) | Gibbs energy of reaction (kJ/mol)
N#CCNC(=O)C(N)CN + O (water) -> N#CCN + NCC(N)C(=O)O: hydrolysis of the C(=O)-N bond | 24.9 | 20.0
N#CCNC(=O)C(N)CN + C (methane) -> CC(N)C(=O)NCC#N + CN (methylamine): exchange of groups with methane | 31.0 | 20.4
N#CCNC(=O)C(N)Cc1ccccc1 + O[N+](=O)[O-] (nitric acid) -> N#CCNC(=O)C(N)Cc1ccccc1[N+](=O)[O-] + O (water): nitration of the aromatic ring with nitric acid | -118.5 | -111.2
N#CCNC(=O)C(N)Cc1ccccc1 + C (methane) -> CC(=O)NCC#N + NCCc1ccccc1: exchange of groups with methane | 38.7 | 20.3
N#CCNC(=O)C(N)N + ClCl (chlorine) -> N#CC(Cl)NC(=O)C(N)N + Cl (hydrogen chloride): chlorination of a saturated carbon | -101.0 | -100.1
N#CCNC(=O)C(N)N + O (water) -> N#CCN + NC(N)C(=O)O: hydrolysis of the C(=O)-N bond | 26.6 | 22.4